# Reaction energies (computed, isolated molecules, 298.15 K, ±1.7 to 4 kJ/mol)

reaction	heat of reaction (kJ/mol)	Gibbs energy of reaction (kJ/mol)	log10 K
CC(Br)C([SiH3])Br -> CC=C[SiH3] + bromine, BrBr	112	64	-11.3
[SiH3]C=CCCl + hydrogen chloride, Cl -> CC=C[SiH3] + chlorine, ClCl	112	111	-19.5
CCC(O)[SiH3] -> CC=C[SiH3] + water, O	13	-34	5.9
CCC([SiH3])Cl -> CC=C[SiH3] + hydrogen chloride, Cl	49	4	-0.7
CC(O)C[SiH3] -> CC=C[SiH3] + water, O	42	-6	1.0
CC(Cl)C[SiH3] -> CC=C[SiH3] + hydrogen chloride, Cl	62	17	-3.0
CC1CC=CCC1[SiH3] -> CC=C[SiH3] + 1,3-butadiene, C=CC=C	152	89	-15.6
CCC([SiH3])Br -> CC=C[SiH3] + hydrogen bromide, Br	61	16	-2.8
CCNS(=O)(=O)c1cccc(C(N)=O)c1 -> CCNS(=O)(=O)c1cccc(C#N)c1 + water, O	81	33	-5.8
hydrogen cyanide, C#N + CCNS(=O)(=O)c1cccc(C)c1 -> CCNS(=O)(=O)c1cccc(C#N)c1 + methane, C	-28	-24	4.1
CC(Cl)NS(=O)(=O)c1cccc(C#N)c1 + hydrogen chloride, Cl -> CCNS(=O)(=O)c1cccc(C#N)c1 + chlorine, ClCl	135	129	-22.7
CCNS(=O)(=O)c1ccc([N+](=O)[O-])c(C#N)c1 + water, O -> CCNS(=O)(=O)c1cccc(C#N)c1 + nitric acid, O[N+](=O)[O-]	90	83	-14.6
ethane, CC + CNS(=O)(=O)c1cccc(C#N)c1 -> CCNS(=O)(=O)c1cccc(C#N)c1 + methane, C	-22	-17	3.0
CCNS(=O)(=O)c1cc(Cl)cc(C#N)c1 + hydrogen chloride, Cl -> CCNS(=O)(=O)c1cccc(C#N)c1 + chlorine, ClCl	115	112	-19.6
N#Cc1cccc(S(=O)(=O)NCCCl)c1 + hydrogen chloride, Cl -> CCNS(=O)(=O)c1cccc(C#N)c1 + chlorine, ClCl	119	114	-20.0
CCNS(=O)(=O)c1ccc(Cl)c(C#N)c1 + hydrogen chloride, Cl -> CCNS(=O)(=O)c1cccc(C#N)c1 + chlorine, ClCl	113	110	-19.3
acetic acid, CC(=O)O + O=C(OCF)c1cccc(O)c1 -> CC(=O)Oc1cccc(C(=O)OCF)c1 + water, O	11	17	-2.9
CC(=O)Oc1cccc(C(=O)OC(F)Cl)c1 + hydrogen chloride, Cl -> CC(=O)Oc1cccc(C(=O)OCF)c1 + chlorine, ClCl	120	116	-20.4
O=C(CCl)Oc1cccc(C(=O)OCF)c1 + hydrogen chloride, Cl -> CC(=O)Oc1cccc(C(=O)OCF)c1 + chlorine, ClCl	94	90	-15.7
CC(=O)Oc1cc(C(=O)OCF)cc([N+](=O)[O-])c1 + water, O -> CC(=O)Oc1cccc(C(=O)OCF)c1 + nitric acid, O[N+](=O)[O-]	118	112	-19.6
CC(=O)Oc1cccc(C)c1 + O=COCF -> CC(=O)Oc1cccc(C(=O)OCF)c1 + methane, C	-42	-28	4.9
CC(=O)Oc1cccc(C(=O)OCF)c1Cl + hydrogen chloride, Cl -> CC(=O)Oc1cccc(C(=O)OCF)c1 + chlorine, ClCl	95	91	-16.0
CC(=O)Oc1ccc(Cl)c(C(=O)OCF)c1 + hydrogen chloride, Cl -> CC(=O)Oc1cccc(C(=O)OCF)c1 + chlorine, ClCl	97	95	-16.6
CC(=O)Oc1cccc(C(=O)O)c1 + OCF -> CC(=O)Oc1cccc(C(=O)OCF)c1 + water, O	1	7	-1.3